Computed bond lengths and angles of CC[C@@H]1[C@@H](S)CCS[C@@H]1/N=N/c1ccc(NC)[nH]1 (isolated molecules, atoms numbered as in the SMILES, hydrogens last):

{"bond": "C1-C2", "length_angstrom": 1.524}
{"bond": "C2-C3", "length_angstrom": 1.532}
{"bond": "C3-C4", "length_angstrom": 1.536}
{"bond": "C4-S5", "length_angstrom": 1.826}
{"bond": "C4-C6", "length_angstrom": 1.528}
{"bond": "C6-C7", "length_angstrom": 1.520}
{"bond": "C7-S8", "length_angstrom": 1.814}
{"bond": "S8-C9", "length_angstrom": 1.823}
{"bond": "C9-N10", "length_angstrom": 1.454}
{"bond": "N10=N11", "length_angstrom": 1.259}
{"bond": "N11-C12", "length_angstrom": 1.372}
{"bond": "C12:C13", "length_angstrom": 1.378}
{"bond": "C13:C14", "length_angstrom": 1.415}
{"bond": "C14:C15", "length_angstrom": 1.387}
{"bond": "C15-N16", "length_angstrom": 1.383}
{"bond": "N16-C17", "length_angstrom": 1.452}
{"bond": "C15:N18", "length_angstrom": 1.360}
{"bond": "C9-C3", "length_angstrom": 1.535}
{"bond": "N18:C12", "length_angstrom": 1.381}
{"bond": "C1-H19", "length_angstrom": 1.091}
{"bond": "C1-H20", "length_angstrom": 1.089}
{"bond": "C1-H21", "length_angstrom": 1.090}
{"bond": "C2-H22", "length_angstrom": 1.091}
{"bond": "C2-H23", "length_angstrom": 1.090}
{"bond": "C3-H24", "length_angstrom": 1.094}
{"bond": "C4-H25", "length_angstrom": 1.091}
{"bond": "S5-H26", "length_angstrom": 1.337}
{"bond": "C6-H27", "length_angstrom": 1.093}
{"bond": "C6-H28", "length_angstrom": 1.091}
{"bond": "C7-H29", "length_angstrom": 1.091}
{"bond": "C7-H30", "length_angstrom": 1.089}
{"bond": "C9-H31", "length_angstrom": 1.094}
{"bond": "C13-H32", "length_angstrom": 1.076}
{"bond": "C14-H33", "length_angstrom": 1.075}
{"bond": "N16-H34", "length_angstrom": 1.008}
{"bond": "C17-H35", "length_angstrom": 1.088}
{"bond": "C17-H36", "length_angstrom": 1.094}
{"bond": "C17-H37", "length_angstrom": 1.086}
{"bond": "N18-H38", "length_angstrom": 1.004}

{"angle": "C1-C2-C3", "value_degrees": 113.7}
{"angle": "C2-C3-C4", "value_degrees": 112.7}
{"angle": "C2-C3-C9", "value_degrees": 111.7}
{"angle": "C4-C3-C9", "value_degrees": 111.2}
{"angle": "C3-C4-S5", "value_degrees": 113.1}
{"angle": "C3-C4-C6", "value_degrees": 113.3}
{"angle": "S5-C4-C6", "value_degrees": 112.8}
{"angle": "C4-C6-C7", "value_degrees": 113.2}
{"angle": "C6-C7-S8", "value_degrees": 113.2}
{"angle": "C7-S8-C9", "value_degrees": 95.9}
{"angle": "S8-C9-N10", "value_degrees": 112.6}
{"angle": "S8-C9-C3", "value_degrees": 113.6}
{"angle": "N10-C9-C3", "value_degrees": 108.6}
{"angle": "C9-N10-N11", "value_degrees": 113.7}